Computed reaction enthalpies from bond strengths (gas phase, 298.15 K, bond dissociation enthalpies in kcal/mol, ±0.5 kcal/mol)

O=[N+]([O-])CCCCCC1CC1 + S -> SCCCC1CC1 + CC[N+](=O)[O-]: ΔH 4.0 kcal/mol
  broken: C-C in O=[N+]([O-])CCCCCC1CC1 90.8, S-H in S 90.9
  formed: C-S in SCCCC1CC1 74.8, C-H in CC[N+](=O)[O-] 102.9